Bond dissociation enthalpy by substituent, calculated (isolated molecules, 298.15 K, from a machine-learned potential, ±0.5 kcal/mol)

{"substituent": "azidocarbonyl", "molecule": "CC(=O)CC(O)CC(=O)N=[N+]=[N-]", "product": "CC(=O)[CH]C(O)CC(=O)N=[N+]=[N-] + [H]", "bond_dissociation_enthalpy_kcal_per_mol": 94.8}
{"substituent": "vinyl", "molecule": "C=CCC(O)CC(C)=O", "product": "C=CCC(O)[CH]C(C)=O + [H]", "bond_dissociation_enthalpy_kcal_per_mol": 94.6}
{"substituent": "cyclopropyl", "molecule": "CC(=O)CC(O)CC1CC1", "product": "CC(=O)[CH]C(O)CC1CC1 + [H]", "bond_dissociation_enthalpy_kcal_per_mol": 94.1}
{"substituent": "ethynyl", "molecule": "C#CCC(O)CC(C)=O", "product": "C#CCC(O)[CH]C(C)=O + [H]", "bond_dissociation_enthalpy_kcal_per_mol": 94.3}
{"substituent": "formyl", "molecule": "CC(=O)CC(O)CC=O", "product": "CC(=O)[CH]C(O)CC=O + [H]", "bond_dissociation_enthalpy_kcal_per_mol": 94.3}
{"substituent": "acetyl", "molecule": "CC(=O)CC(O)CC(C)=O", "product": "CC(=O)[CH]C(O)CC(C)=O + [H]", "bond_dissociation_enthalpy_kcal_per_mol": 93.0}
{"substituent": "tert-butyl", "molecule": "CC(=O)CC(O)CC(C)(C)C", "product": "CC(=O)[CH]C(O)CC(C)(C)C + [H]", "bond_dissociation_enthalpy_kcal_per_mol": 94.1}
{"substituent": "H", "molecule": "CC(=O)CC(C)O", "product": "CC(=O)[CH]C(C)O + [H]", "bond_dissociation_enthalpy_kcal_per_mol": 94.3}
{"substituent": "hydroxymethyl", "molecule": "CC(=O)CC(O)CCO", "product": "CC(=O)[CH]C(O)CCO + [H]", "bond_dissociation_enthalpy_kcal_per_mol": 94.4}
{"substituent": "mercapto", "molecule": "CC(=O)CC(O)CS", "product": "CC(=O)[CH]C(O)CS + [H]", "bond_dissociation_enthalpy_kcal_per_mol": 94.0}
{"substituent": "acetamido", "molecule": "CC(=O)CC(O)CNC(C)=O", "product": "CC(=O)[CH]C(O)CNC(C)=O + [H]", "bond_dissociation_enthalpy_kcal_per_mol": 93.7}
{"substituent": "methyl", "molecule": "CCC(O)CC(C)=O", "product": "CCC(O)[CH]C(C)=O + [H]", "bond_dissociation_enthalpy_kcal_per_mol": 94.2}

{"substituent": "dimethylamino", "molecule": "CN(C)c1cccc(C(F)(F)F)c1", "product": "CN(C)c1c[c]cc(C(F)(F)F)c1 + [H]", "bond_dissociation_enthalpy_kcal_per_mol": 112.8}
{"substituent": "methoxy", "molecule": "COc1cccc(C(F)(F)F)c1", "product": "COc1c[c]cc(C(F)(F)F)c1 + [H]", "bond_dissociation_enthalpy_kcal_per_mol": 113.2}
{"substituent": "chloro", "molecule": "FC(F)(F)c1cccc(Cl)c1", "product": "FC(F)(F)c1c[c]cc(Cl)c1 + [H]", "bond_dissociation_enthalpy_kcal_per_mol": 113.5}
{"substituent": "fluoro", "molecule": "Fc1cccc(C(F)(F)F)c1", "product": "Fc1c[c]cc(C(F)(F)F)c1 + [H]", "bond_dissociation_enthalpy_kcal_per_mol": 113.7}
{"substituent": "aminomethyl", "molecule": "NCc1cccc(C(F)(F)F)c1", "product": "NCc1c[c]cc(C(F)(F)F)c1 + [H]", "bond_dissociation_enthalpy_kcal_per_mol": 113.0}
{"substituent": "methoxycarbonyl", "molecule": "COC(=O)c1cccc(C(F)(F)F)c1", "product": "COC(=O)c1c[c]cc(C(F)(F)F)c1 + [H]", "bond_dissociation_enthalpy_kcal_per_mol": 113.7}
{"substituent": "methylthio", "molecule": "CSc1cccc(C(F)(F)F)c1", "product": "CSc1c[c]cc(C(F)(F)F)c1 + [H]", "bond_dissociation_enthalpy_kcal_per_mol": 113.2}
{"substituent": "carboxy", "molecule": "O=C(O)c1cccc(C(F)(F)F)c1", "product": "O=C(O)c1c[c]cc(C(F)(F)F)c1 + [H]", "bond_dissociation_enthalpy_kcal_per_mol": 113.7}
{"substituent": "phenyl", "molecule": "FC(F)(F)c1cccc(-c2ccccc2)c1", "product": "FC(F)(F)c1c[c]cc(-c2ccccc2)c1 + [H]", "bond_dissociation_enthalpy_kcal_per_mol": 113.2}
{"substituent": "hydroxymethyl", "molecule": "OCc1cccc(C(F)(F)F)c1", "product": "OCc1c[c]cc(C(F)(F)F)c1 + [H]", "bond_dissociation_enthalpy_kcal_per_mol": 113.3}
{"substituent": "bromo", "molecule": "FC(F)(F)c1cccc(Br)c1", "product": "FC(F)(F)c1c[c]cc(Br)c1 + [H]", "bond_dissociation_enthalpy_kcal_per_mol": 113.5}
{"substituent": "ethyl", "molecule": "CCc1cccc(C(F)(F)F)c1", "product": "CCc1c[c]cc(C(F)(F)F)c1 + [H]", "bond_dissociation_enthalpy_kcal_per_mol": 113.1}

{"substituent": "silyl", "molecule": "O=NC(O)C[SiH3]", "product": "[N]=O + O[CH]C[SiH3]", "bond_dissociation_enthalpy_kcal_per_mol": 40.7}
{"substituent": "2-hydroxyethyl", "molecule": "O=NC(O)CCCO", "product": "[N]=O + O[CH]CCCO", "bond_dissociation_enthalpy_kcal_per_mol": 41.9}
{"substituent": "amino", "molecule": "NCC(O)N=O", "product": "NC[CH]O + [N]=O", "bond_dissociation_enthalpy_kcal_per_mol": 38.9}
{"substituent": "H", "molecule": "CC(O)N=O", "product": "C[CH]O + [N]=O", "bond_dissociation_enthalpy_kcal_per_mol": 41.5}
{"substituent": "methylsulfonyl", "molecule": "CS(=O)(=O)CC(O)N=O", "product": "CS(=O)(=O)C[CH]O + [N]=O", "bond_dissociation_enthalpy_kcal_per_mol": 35.7}
{"substituent": "isopropyl", "molecule": "CC(C)CC(O)N=O", "product": "CC(C)C[CH]O + [N]=O", "bond_dissociation_enthalpy_kcal_per_mol": 41.8}